# Calculated conformers (isolated molecules, atoms numbered as in the SMILES, hydrogens last, machine-learned potential, ±0.1 kcal/mol)

## CC(C)(C)/C=C\CC1CC1

conformer	shape	ΔE (kcal/mol)
1	C1-C2-C5-C6 67°; C5-C6-C7-C8 111°; C6-C7-C8-C9 153°	0.00
2	C1-C2-C5-C6 -177°; C5-C6-C7-C8 -129°; C6-C7-C8-C9 153°	0.29
3	C1-C2-C5-C6 -6°; C5-C6-C7-C8 -97°; C6-C7-C8-C9 -82°	0.80

## CC(C)n1nc(C(F)(F)F)nc1/C=C\c1nnccc1C=O

conformer	shape	ΔE (kcal/mol)
1	C1-C2-N4-N5 -67°; N5-C6-C7-F8 1°; N11-C12-C13-C14 -122°; C13-C14-C15-N16 -126°; C19-C20-C21-O22 11°	0.00
2	C1-C2-N4-N5 -59°; N5-C6-C7-F8 109°; N11-C12-C13-C14 -17°; C13-C14-C15-N16 -124°; C19-C20-C21-O22 3°	0.22
3	C1-C2-N4-N5 -57°; N5-C6-C7-F8 -128°; N11-C12-C13-C14 -18°; C13-C14-C15-N16 -122°; C19-C20-C21-O22 2°	0.22
4	C1-C2-N4-N5 -62°; N5-C6-C7-F8 -118°; N11-C12-C13-C14 8°; C13-C14-C15-N16 127°; C19-C20-C21-O22 -4°	0.26

## FC(F)Cc1cccc(-c2ccc(Cl)cc2)c1

conformer	shape	ΔE (kcal/mol)
1	F1-C2-C4-C5 -67°; C2-C4-C5-C6 -101°; C8-C9-C10-C11 -39°	0.00
2	F1-C2-C4-C5 68°; C2-C4-C5-C6 -80°; C8-C9-C10-C11 -142°	0.19
3	F1-C2-C4-C5 -175°; C2-C4-C5-C6 -81°; C8-C9-C10-C11 142°	0.23
4	F1-C2-C4-C5 -58°; C2-C4-C5-C6 -84°; C8-C9-C10-C11 39°	0.90
5	F1-C2-C4-C5 57°; C2-C4-C5-C6 -176°; C8-C9-C10-C11 142°	2.70

## C#CC/C(=N\Cc1ccccc1)OC

conformer	shape	ΔE (kcal/mol)
1	C2-C3-C4-N5 78°; C4-N5-C6-C7 83°; N5-C6-C7-C8 -141°; C3-C4-O13-C14 179°	0.00
2	C2-C3-C4-N5 -80°; C4-N5-C6-C7 -84°; N5-C6-C7-C8 -22°; C3-C4-O13-C14 -178°	0.08
3	C2-C3-C4-N5 -96°; C4-N5-C6-C7 74°; N5-C6-C7-C8 -138°; C3-C4-O13-C14 -177°	0.96